Computed bond dissociation enthalpies (isolated molecules, 298.15 K, some bonds left out, machine-learned potential, ±2 kJ/mol)

C=Cc1c[nH]c(C=C)n1:

| bond | radicals formed | bond dissociation enthalpy (kJ/mol) |
| --- | --- | --- |
| C-C | [CH]=C (vinyl radical) + C=Cc1n[c]c[nH]1 | 514.0 |
| C-C | C=Cc1c[nH][c]n1 + [CH]=C (vinyl radical) | 511.7 |
| C-H | C=Cc1[c][nH]c(C=C)n1 + [H] (hydrogen atom) | 502.3 |
| C-H | [CH]=Cc1c[nH]c(C=C)n1 + [H] (hydrogen atom) | 469.5 |
| C-H | [CH]=Cc1nc(C=C)c[nH]1 + [H] (hydrogen atom) | 467.7 |
| C-H | C=[C]c1c[nH]c(C=C)n1 + [H] (hydrogen atom) | 448.1 |
| C-H | C=[C]c1nc(C=C)c[nH]1 + [H] (hydrogen atom) | 446.0 |
| N-H | C=CC1=C[N]C(C=C)=N1 + [H] (hydrogen atom) | 358.5 |

C=Cc1c[nH]c(CC)n1:

| bond | radicals formed | bond dissociation enthalpy (kJ/mol) |
| --- | --- | --- |
| C-C | [CH]=C (vinyl radical) + CCc1n[c]c[nH]1 | 513.4 |
| C-H | C=Cc1[c][nH]c(CC)n1 + [H] (hydrogen atom) | 502.2 |
| C-H | [CH]=Cc1c[nH]c(CC)n1 + [H] (hydrogen atom) | 469.4 |
| C-C | C=Cc1c[nH][c]n1 + [CH2]C (ethyl radical) | 453.5 |
| C-H | C=[C]c1c[nH]c(CC)n1 + [H] (hydrogen atom) | 446.7 |
| C-H | [CH2]Cc1nc(C=C)c[nH]1 + [H] (hydrogen atom) | 423.2 |
| N-H | C=CC1=C[N]C(CC)=N1 + [H] (hydrogen atom) | 369.9 |
| C-H | C=Cc1c[nH]c([CH]C)n1 + [H] (hydrogen atom) | 362.1 |
| C-C | [CH2]c1nc(C=C)c[nH]1 + [CH3] (methyl radical) | 323.9 |

C=Cc1c[nH]c(CO)n1:

| bond | radicals formed | bond dissociation enthalpy (kJ/mol) |
| --- | --- | --- |
| C-C | [CH]=C (vinyl radical) + OCc1n[c]c[nH]1 | 514.5 |
| C-H | C=Cc1[c][nH]c(CO)n1 + [H] (hydrogen atom) | 503.1 |
| C-H | [CH]=Cc1c[nH]c(CO)n1 + [H] (hydrogen atom) | 471.1 |
| C-H | C=[C]c1c[nH]c(CO)n1 + [H] (hydrogen atom) | 447.7 |
| C-C | C=Cc1c[nH][c]n1 + [CH2]O | 443.2 |
| O-H | C=Cc1c[nH]c(C[O])n1 + [H] (hydrogen atom) | 438.7 |
| N-H | C=CC1=C[N]C(CO)=N1 + [H] (hydrogen atom) | 370.0 |
| C-H | C=Cc1c[nH]c([CH]O)n1 + [H] (hydrogen atom) | 343.1 |
| C-O | [CH2]c1nc(C=C)c[nH]1 + [OH] (hydroxyl radical) | 342.4 |

C=Cc1c[nH]c(Cc2ccccc2)n1:

| bond | radicals formed | bond dissociation enthalpy (kJ/mol) |
| --- | --- | --- |
| C-C | [CH]=C (vinyl radical) + [c]1c[nH]c(Cc2ccccc2)n1 | 513.9 |
| C-H | C=Cc1[c][nH]c(Cc2ccccc2)n1 + [H] (hydrogen atom) | 502.8 |
| C-H | C=Cc1c[nH]c(Cc2cc[c]cc2)n1 + [H] (hydrogen atom) | 472.7 |
| C-H | C=Cc1c[nH]c(Cc2c[c]ccc2)n1 + [H] (hydrogen atom) | 471.5 |
| C-H | C=Cc1c[nH]c(Cc2[c]cccc2)n1 + [H] (hydrogen atom) | 471.3 |
| C-H | [CH]=Cc1c[nH]c(Cc2ccccc2)n1 + [H] (hydrogen atom) | 470.1 |
| C-H | C=[C]c1c[nH]c(Cc2ccccc2)n1 + [H] (hydrogen atom) | 447.6 |
| C-C | C=Cc1c[nH][c]n1 + [CH2]c1ccccc1 (benzyl radical) | 409.5 |
| C-C | [CH2]c1nc(C=C)c[nH]1 + [c]1ccccc1 (phenyl radical) | 382.6 |
| N-H | C=CC1=C[N]C(Cc2ccccc2)=N1 + [H] (hydrogen atom) | 375.9 |
| C-H | C=Cc1c[nH]c([CH]c2ccccc2)n1 + [H] (hydrogen atom) | 345.8 |

C=Cc1c[nH]c(Cl)n1:

| bond | radicals formed | bond dissociation enthalpy (kJ/mol) |
| --- | --- | --- |
| C-C | [CH]=C (vinyl radical) + Clc1n[c]c[nH]1 | 516.7 |
| C-H | C=Cc1[c][nH]c(Cl)n1 + [H] (hydrogen atom) | 504.3 |
| C-H | [CH]=Cc1c[nH]c(Cl)n1 + [H] (hydrogen atom) | 470.6 |
| C-H | C=[C]c1c[nH]c(Cl)n1 + [H] (hydrogen atom) | 449.1 |
| C-Cl | C=Cc1c[nH][c]n1 + [Cl] (chlorine atom) | 413.5 |
| N-H | C=CC1=C[N]C(Cl)=N1 + [H] (hydrogen atom) | 366.9 |

C=Cc1c[nH]c(F)n1:

| bond | radicals formed | bond dissociation enthalpy (kJ/mol) |
| --- | --- | --- |
| C-F | C=Cc1c[nH][c]n1 + [F] (fluorine atom) | 541.2 |
| C-C | [CH]=C (vinyl radical) + Fc1n[c]c[nH]1 | 518.6 |
| C-H | C=Cc1[c][nH]c(F)n1 + [H] (hydrogen atom) | 505.6 |
| C-H | [CH]=Cc1c[nH]c(F)n1 + [H] (hydrogen atom) | 471.7 |
| C-H | C=[C]c1c[nH]c(F)n1 + [H] (hydrogen atom) | 448.2 |
| N-H | C=CC1=C[N]C(F)=N1 + [H] (hydrogen atom) | 356.2 |

C=Cc1c[nH]c(NC(C)=O)n1:

| bond | radicals formed | bond dissociation enthalpy (kJ/mol) |
| --- | --- | --- |
| C-C | [CH]=C (vinyl radical) + CC(=O)Nc1n[c]c[nH]1 | 517.3 |
| C-N | C=Cc1c[nH][c]n1 + CC([NH])=O | 505.6 |
| C-H | C=Cc1[c][nH]c(NC(C)=O)n1 + [H] (hydrogen atom) | 505.4 |
| C-H | [CH]=Cc1c[nH]c(NC(C)=O)n1 + [H] (hydrogen atom) | 471.1 |
| C-H | C=[C]c1c[nH]c(NC(C)=O)n1 + [H] (hydrogen atom) | 446.9 |
| C-H | [CH2]C(=O)Nc1nc(C=C)c[nH]1 + [H] (hydrogen atom) | 408.5 |
| C-C | C=Cc1c[nH]c(N[C]=O)n1 + [CH3] (methyl radical) | 382.4 |
| N-H | C=CC1=C[N]C(NC(C)=O)=N1 + [H] (hydrogen atom) | 361.7 |
| C-N | C=Cc1c[nH]c([NH])n1 + C[C]=O (acetyl radical) | 339.0 |

C=Cc1c[nH]c(O)n1:

| bond | radicals formed | bond dissociation enthalpy (kJ/mol) |
| --- | --- | --- |
| C-C | [CH]=C (vinyl radical) + Oc1n[c]c[nH]1 | 518.3 |
| C-H | C=Cc1[c][nH]c(O)n1 + [H] (hydrogen atom) | 505.3 |
| C-O | C=Cc1c[nH][c]n1 + [OH] (hydroxyl radical) | 499.8 |
| C-H | [CH]=Cc1c[nH]c(O)n1 + [H] (hydrogen atom) | 471.4 |
| C-H | C=[C]c1c[nH]c(O)n1 + [H] (hydrogen atom) | 445.8 |
| N-H | C=CC1=C[N]C(O)=N1 + [H] (hydrogen atom) | 350.8 |
| O-H | C=Cc1c[nH]c([O])n1 + [H] (hydrogen atom) | 324.3 |